Calculated positions (Å) and forces (eV/Å, ±0.009), one bond to hydrogen stretched or pressed. Atoms in the order of the SMILES, hydrogens last

molecule	bond	relaxed length (Å)	length (Å)	force on H, away from its neighbour (eV/Å)	energy above the relaxed shape (eV)
C/N=C(/CO)Cc1ccc(C#N)cc1	O5–H20	0.97	0.89	4.83	0.17
CO/C(CS)=N/C[C@H]1CO1	C9–H21	1.08	1.19	-2.75	0.17
CC(C)[C@H]1CC[C@@H]1c1cccs1	C3–H17	1.10	1.01	3.71	0.15
C#CC/C=C/C=C/C=C\COC	C6–H18	1.09	1.30	-4.05	0.54

**C/N=C(/CO)Cc1ccc(C#N)cc1**

26
positions, forces
C 2.11 0.36 -1.46 0.02 0.03 0.04
N 1.28 1.55 -1.43 0.01 -0.02 -0.01
C 0.61 1.86 -0.40 0.02 0.01 -0.06
C -0.23 3.10 -0.49 -0.09 0.02 0.12
O -0.16 3.71 -1.74 -3.04 2.54 2.54
C 0.54 1.09 0.90 0.00 -0.01 0.03
C -0.12 -0.26 0.79 0.01 0.02 0.00
C 0.19 -1.26 1.71 0.00 0.01 0.00
C -0.42 -2.50 1.66 -0.02 -0.02 0.00
C -1.36 -2.76 0.66 0.00 0.01 0.01
C -2.00 -4.04 0.60 0.01 0.01 0.00
N -2.52 -5.08 0.54 0.00 -0.01 0.00
C -1.68 -1.77 -0.27 -0.02 -0.01 -0.01
C -1.06 -0.53 -0.20 0.01 -0.02 0.02
H 3.06 0.61 -1.91 -0.02 0.00 0.00
H 2.29 -0.08 -0.48 0.00 0.00 0.00
H 1.63 -0.38 -2.09 -0.02 -0.02 -0.02
H -1.27 2.83 -0.26 0.01 0.01 0.00
H 0.09 3.79 0.30 -0.01 0.00 0.00
H 0.42 3.22 -2.20 3.12 -2.57 -2.65
H 1.55 0.97 1.30 -0.01 0.00 -0.01
H -0.01 1.70 1.62 0.00 0.00 0.00
H 0.92 -1.06 2.48 0.00 0.00 0.00
H -0.17 -3.27 2.37 0.01 0.00 0.00
H -2.41 -1.98 -1.04 0.01 0.00 0.01
H -1.31 0.22 -0.94 0.00 0.01 -0.01

**CO/C(CS)=N/C[C@H]1CO1**

21
positions, forces
C 1.97 1.28 1.54 0.00 0.00 0.02
O 1.88 -0.01 0.93 -0.02 -0.01 -0.01
C 0.65 -0.35 0.49 0.01 0.01 0.01
C 0.69 -1.75 -0.06 -0.02 -0.01 -0.04
S 0.39 -2.99 1.23 -0.01 0.00 0.01
N -0.33 0.44 0.60 0.03 0.00 -0.01
C -1.62 0.01 0.13 -0.02 0.01 0.04
C -1.86 0.35 -1.32 -0.10 0.02 -0.03
C -1.09 1.37 -2.02 -1.02 1.10 -2.03
O -0.84 -0.03 -2.24 0.02 0.10 -0.02
H 3.01 1.37 1.85 0.01 0.00 0.00
H 1.71 2.06 0.83 0.00 0.00 -0.01
H 1.30 1.34 2.39 0.00 0.00 0.00
H 1.66 -1.93 -0.53 -0.01 0.00 0.00
H -0.08 -1.89 -0.81 0.03 0.00 0.02
H 1.42 -2.63 2.01 0.00 0.00 0.00
H -1.79 -1.06 0.28 0.00 0.00 -0.01
H -2.38 0.53 0.72 0.01 -0.01 -0.01
H -2.86 0.13 -1.67 0.00 0.00 0.01
H -0.31 1.89 -1.48 -0.04 0.04 -0.09
H -1.58 1.93 -2.95 1.13 -1.27 2.16

**CC(C)[C@H]1CC[C@@H]1c1cccs1**

28
positions, forces
C 1.23 -0.70 2.87 0.01 -0.01 -0.01
C 0.15 -0.56 1.80 -0.07 -0.05 0.00
C -0.67 0.71 2.02 -2.06 -2.80 0.27
C 0.77 -0.58 0.42 0.00 -0.01 0.01
C 1.48 -1.86 -0.09 0.01 0.03 -0.02
C 0.92 -1.55 -1.49 -0.02 -0.01 0.03
C -0.16 -0.67 -0.82 0.03 0.01 0.01
C -0.64 0.57 -1.50 0.00 -0.01 -0.01
C -1.91 0.86 -1.93 -0.01 0.00 0.00
C -2.02 2.13 -2.55 -0.02 0.01 -0.01
C -0.82 2.79 -2.58 -0.01 0.02 -0.01
S 0.43 1.87 -1.86 0.02 0.00 0.00
H 1.91 0.15 2.83 0.01 0.00 0.01
H 1.81 -1.61 2.73 -0.01 0.02 0.00
H 0.79 -0.73 3.87 0.00 0.00 0.01
H -0.52 -1.42 1.87 0.02 -0.02 -0.01
H -0.08 1.52 1.94 2.19 2.98 -0.26
H -1.45 0.81 1.27 -0.05 -0.06 0.01
H -1.13 0.72 3.00 -0.04 -0.06 -0.01
H 1.44 0.28 0.30 0.00 -0.01 0.00
H 2.55 -1.93 0.03 0.00 0.00 0.00
H 1.01 -2.75 0.34 -0.01 -0.01 0.01
H 0.58 -2.37 -2.11 0.00 -0.01 -0.01
H 1.61 -0.93 -2.06 0.02 0.01 -0.01
H -1.03 -1.28 -0.57 -0.01 -0.01 0.00
H -2.74 0.17 -1.80 0.00 0.00 0.00
H -2.93 2.54 -2.95 0.02 -0.01 0.01
H -0.61 3.77 -2.99 0.00 -0.02 0.01

**C#CC/C=C/C=C/C=C\COC**

26
positions, forces
C -0.75 4.64 -1.24 0.01 0.00 0.01
C -1.47 3.85 -1.80 0.02 0.02 0.01
C -2.34 2.90 -2.47 -0.04 0.00 0.02
C -2.18 1.48 -2.01 0.00 0.03 0.00
C -1.34 1.06 -1.05 -0.18 -0.12 -0.17
C -1.23 -0.32 -0.64 -2.05 -2.35 -1.63
C -0.39 -0.74 0.33 -0.17 -0.27 -0.12
C -0.29 -2.13 0.73 0.04 -0.02 0.05
C 0.51 -2.63 1.68 0.01 0.02 0.00
C 1.47 -1.87 2.54 -0.01 -0.05 0.01
O 2.80 -2.32 2.38 0.01 0.01 -0.01
C 3.34 -1.95 1.13 -0.01 0.00 0.00
H -0.11 5.33 -0.75 -0.01 -0.01 -0.01
H -3.38 3.21 -2.33 0.03 -0.01 -0.01
H -2.16 2.95 -3.55 0.00 0.00 0.00
H -2.82 0.75 -2.51 0.01 0.00 0.02
H -0.71 1.78 -0.55 0.01 -0.03 0.02
H -1.99 -1.19 -1.24 2.37 2.70 1.88
H 0.23 -0.01 0.82 -0.02 0.04 -0.03
H -0.93 -2.82 0.19 -0.02 0.02 -0.02
H 0.49 -3.70 1.86 0.00 0.00 0.00
H 1.42 -0.79 2.35 0.00 0.02 0.00
H 1.24 -2.03 3.59 0.00 0.01 -0.01
H 3.36 -0.86 1.02 0.00 -0.02 0.00
H 4.36 -2.33 1.09 -0.02 0.01 0.00
H 2.76 -2.37 0.30 0.02 0.01 0.01